Calculated forces (±0.009 eV/Å), one bond to hydrogen stretched or pressed. Atoms in the order of the SMILES, hydrogens last

molecule,bond,relaxed length (Å),length (Å),"force on H, away from its neighbour (eV/Å)",energy above the relaxed shape (eV)
C=CC/C=C/c1cccc(S)c1,S11–H23,1.337,1.470,-2.514,0.189
FC(F)(F)O[C@H]1CC[C@H]1C1CC1,C9–H18,1.089,1.308,-3.843,0.514
CN(/C=C/Cl)CC(C)(C)C,C10–H24,1.092,1.004,3.638,0.144